Calculated positions (Å) and forces (eV/Å, ±0.009), distorted molecules. Atoms in the order of the SMILES, hydrogens last

# CC(=O)[C@@H](O)/C=C/C(=O)CC#N

Energy above the relaxed shape: 0.403 eV

atom x y z Fx Fy Fz
C1 0.815 1.392 2.858 0.723 0.571 -2.264
C2 0.768 1.989 1.440 1.287 0.773 1.153
O3 1.616 2.805 1.083 -1.222 -0.999 -0.056
C4 -0.360 1.580 0.508 -1.266 0.991 0.312
O5 -0.209 2.213 -0.724 -0.062 -0.126 0.007
C6 -0.479 0.115 0.395 0.784 -0.604 0.383
C7 -0.232 -0.542 -0.733 -0.768 -0.790 -1.231
C8 -0.361 -2.053 -0.751 1.149 2.582 -2.777
O9 -0.467 -2.658 0.243 -0.535 -2.257 2.475
C10 -0.148 -2.748 -2.145 -0.392 1.664 1.142
C11 -0.942 -2.142 -3.189 -0.509 0.542 -0.763
N12 -1.582 -1.610 -3.999 0.344 -0.336 0.447
H13 1.425 2.002 3.473 0.456 0.582 0.504
H14 -0.156 1.309 3.220 -1.677 -0.272 0.848
H15 1.261 0.426 2.772 0.231 -0.797 0.060
H16 -1.339 1.912 1.000 1.075 -0.066 -0.338
H17 0.556 2.791 -0.618 0.112 0.122 -0.049
H18 -0.646 -0.450 1.319 -0.116 0.162 -0.375
H19 -0.113 -0.038 -1.699 0.137 -0.034 0.587
H20 -0.378 -3.751 -2.026 -0.538 -1.918 0.165
H21 0.892 -2.679 -2.376 0.788 0.210 -0.227

# COP(=O)(OC)c1ccc(C=O)cc1

Energy above the relaxed shape: 4.634 eV

atom x y z Fx Fy Fz
C1 -1.587 2.601 0.951 -1.418 -0.251 -6.570
O2 -1.981 1.236 0.686 0.575 -1.650 1.016
P3 -1.050 0.032 1.293 3.216 1.644 0.566
O4 -0.496 0.259 2.678 -1.277 -0.018 -2.106
O5 -1.827 -1.314 1.122 -1.032 0.779 0.662
C6 -2.974 -1.451 2.098 -2.248 -0.101 -7.654
C7 0.399 -0.117 0.041 -6.006 -0.513 -0.489
C8 -0.020 -0.440 -1.415 0.191 1.570 6.967
C9 0.960 -0.640 -2.198 2.627 -1.477 -6.520
C10 2.292 -0.541 -1.730 1.260 -0.703 -3.454
C11 3.469 -0.634 -2.597 -11.007 -1.789 -10.355
O12 3.207 -0.829 -3.955 1.564 1.025 6.587
C13 2.616 -0.374 -0.491 2.071 2.355 6.978
C14 1.608 -0.062 0.578 1.604 -1.866 -7.561
H15 -0.724 2.851 0.244 -1.030 -0.148 1.283
H16 -1.431 2.787 1.902 1.137 0.635 4.627
H17 -2.503 3.165 0.611 1.173 -0.303 0.344
H18 -2.670 -1.367 3.020 1.653 0.082 4.825
H19 -3.742 -0.674 1.798 0.961 -0.739 0.646
H20 -3.352 -2.404 1.696 -0.059 0.213 1.218
H21 -1.015 -0.546 -1.626 -2.207 -0.077 -0.509
H22 0.762 -0.918 -3.324 0.762 0.617 2.331
H23 4.382 -0.608 -2.427 8.145 0.416 2.541
H24 3.728 -0.256 -0.228 -1.741 -0.406 -0.299
H25 1.750 0.047 1.535 1.086 0.707 4.921

# CS(=O)(=O)BCc1ccc(Cl)cc1

Energy above the relaxed shape: 1.777 eV

atom x y z Fx Fy Fz
C1 2.446 -1.041 -1.969 -5.067 2.598 0.404
S2 2.523 -0.452 -0.251 -2.525 0.132 -2.471
O3 2.588 1.001 -0.293 0.561 -1.083 0.420
O4 3.465 -1.344 0.335 1.823 -0.336 1.378
B5 1.012 -1.157 0.609 -0.931 0.009 1.273
C6 0.516 -0.398 1.927 1.111 1.851 -1.782
C7 -0.647 0.243 1.031 0.408 -5.298 3.992
C8 -1.875 -0.416 0.988 -1.378 -2.412 1.846
C9 -2.967 0.061 0.327 -0.892 1.523 -2.181
C10 -2.807 1.278 -0.456 1.518 0.351 0.982
Cl11 -4.148 1.946 -1.365 0.564 -0.397 0.428
C12 -1.554 1.976 -0.400 -1.533 -2.994 0.641
C13 -0.506 1.309 0.345 2.067 8.110 -4.245
H14 2.313 -2.093 -2.012 -0.287 -0.785 0.135
H15 3.314 -0.754 -2.407 2.653 0.928 -1.374
H16 1.496 -0.408 -2.508 2.633 -1.940 1.423
H17 0.439 -2.185 0.231 0.741 0.933 0.054
H18 0.095 -0.973 2.730 -0.129 -0.211 0.184
H19 1.240 0.439 2.305 -1.457 -1.572 -0.686
H20 -2.058 -1.346 1.629 0.556 1.296 -1.038
H21 -3.946 -0.453 0.234 0.936 0.301 0.425
H22 -1.404 2.882 -0.947 0.160 0.271 -0.085
H23 0.486 1.900 0.305 -1.532 -1.274 0.275

# CO/C=C/[C@@H]1C[C@@H]1CF

Energy above the relaxed shape: 0.151 eV

atom x y z Fx Fy Fz
C1 1.910 2.462 -0.740 -1.257 -0.802 -0.916
O2 0.907 2.552 0.258 0.585 0.601 0.337
C3 -0.027 1.588 0.267 0.022 -0.264 -0.356
C4 -0.125 0.573 -0.599 -1.557 -0.142 1.363
C5 -1.241 -0.414 -0.470 0.095 -0.511 0.419
C6 -1.828 -0.856 0.870 1.009 0.590 -0.689
C7 -0.984 -1.801 0.096 -0.156 -1.346 -0.736
C8 0.372 -2.146 0.632 -0.121 -0.087 -0.432
F9 1.226 -2.457 -0.439 -0.150 -0.021 0.296
H10 2.589 3.272 -0.626 0.329 0.603 0.238
H11 2.427 1.511 -0.692 0.222 -0.195 0.235
H12 1.428 2.492 -1.740 0.295 0.201 0.401
H13 -0.734 1.722 1.078 0.103 0.028 -0.110
H14 0.545 0.428 -1.389 0.875 -0.125 -0.975
H15 -1.961 -0.429 -1.275 0.026 0.096 -0.100
H16 -1.399 -0.442 1.752 0.240 0.258 0.507
H17 -2.859 -1.029 0.917 -1.210 -0.188 0.046
H18 -1.502 -2.663 -0.406 0.567 1.020 0.517
H19 0.345 -3.017 1.297 0.008 0.193 -0.183
H20 0.808 -1.295 1.143 0.076 0.091 0.139